Conformers of C(=C\[C@H]1O[C@H]1/C=N/[C@@H]1CCCN1)/c1nncc2ccncc12, calculated (gas phase, atoms numbered as in the SMILES, hydrogens last, ±0.4 kJ/mol):

{"conformer": "1", "shape": "C1-C2-C3-O4 -1°; O4-C5-C6-N7 3°; C6-N7-C8-C9 -116°; C2-C1-C13-N14 -8°", "energy_above_the_lowest_kj_per_mol": 0.00}
{"conformer": "2", "shape": "C1-C2-C3-O4 146°; O4-C5-C6-N7 -150°; C6-N7-C8-C9 -121°; C2-C1-C13-N14 -10°", "energy_above_the_lowest_kj_per_mol": 4.98}
{"conformer": "3", "shape": "C1-C2-C3-O4 147°; O4-C5-C6-N7 -152°; C6-N7-C8-C9 -122°; C2-C1-C13-N14 -8°", "energy_above_the_lowest_kj_per_mol": 5.07}
{"conformer": "4", "shape": "C1-C2-C3-O4 149°; O4-C5-C6-N7 -152°; C6-N7-C8-C9 -122°; C2-C1-C13-N14 -8°", "energy_above_the_lowest_kj_per_mol": 5.13}
{"conformer": "5", "shape": "C1-C2-C3-O4 -3°; O4-C5-C6-N7 140°; C6-N7-C8-C9 -128°; C2-C1-C13-N14 -22°", "energy_above_the_lowest_kj_per_mol": 12.74}